Isomers (computed, gas phase, 298.15 K)

C11H20O (±0.5 kcal/mol):

isomer	enthalpy above the lowest of these (kcal/mol)
CC(C)(C)[C@H]1CC[C@H](C=O)CC1	5.4
CC(=O)[C@H]1CC[C@H](C(C)C)CC1	0.0

C16H29NO3S (±0.3 kcal/mol):

isomer	enthalpy above the lowest of these (kcal/mol)
CC(C)(C)[C@@H]1CC[C@H]2[C@@H](C1)C[C@@H](C(=O)COCN)[C@@]2(O)S	4.2
CC(C)(C)[C@@H]1CC[C@@H]2[C@H](C1)C[C@H](C(=O)COCN)[C@@]2(O)S	2.3
CC(C)(C)[C@@H]1CC[C@@H]2[C@@H](C1)C[C@@H](C(=O)COCN)[C@@]2(O)S	2.2
CC(C)(C)[C@@H]1CC[C@@H]2[C@H](C1)C[C@@H](C(=O)COCN)[C@@]2(O)S	0.0

C6H9NO3 (±0.2 kcal/mol):

isomer	enthalpy above the lowest of these (kcal/mol)
CCC(=O)/C=C/C[N+](=O)[O-]	0.4
CCC(=O)/C=C\C[N+](=O)[O-]	0.0

C3HN7O2S (±0.6 kcal/mol):

isomer	enthalpy above the lowest of these (kcal/mol)
O=C(Nc1nnns1)c1nnno1	3.5
O=C(Oc1nnn[nH]1)c1nnns1	0.0

C7H9N3OS (±0.5 kcal/mol):

isomer	enthalpy above the lowest of these (kcal/mol)
CO/N=C/c1cnnc(SC)c1	86.6
OCC[C@@H]1Cc2nncnc2S1	43.2
CSCc1cncc(C(N)=O)n1	7.6
CSc1ccnc(NC(C)=O)n1	0.0

C5H7N3O2 (±0.5 kcal/mol):

isomer	enthalpy above the lowest of these (kcal/mol)
COc1cc(C(N)=O)n[nH]1	9.3
COc1cc(C(N)=O)[nH]n1	8.2
NCc1cc(C(=O)O)n[nH]1	0.0

C9H18O3S (±0.2 kcal/mol):

isomer	enthalpy above the lowest of these (kcal/mol)
CC(C)(C)[C@@H]1CO[C@@H](S(C)(=O)=O)C1	0.5
CC(C)(C)[C@@H]1CO[C@H](S(C)(=O)=O)C1	0.0

C11H21N3O5S2 (±0.3 kcal/mol):

isomer	enthalpy above the lowest of these (kcal/mol)
CO/C(=N/[C@@H]1C[C@](NO)(OC)[C@@H]1S(N)(=O)=O)[C@H]1CCSC1	3.8
CO/C(=N/[C@@H]1C[C@@](NO)(OC)[C@H]1S(N)(=O)=O)[C@H]1CCSC1	1.3
CO/C(=N/[C@@H]1C[C@@](NO)(OC)[C@@H]1S(N)(=O)=O)[C@H]1CCSC1	1.1
CO/C(=N/[C@@H]1C[C@](NO)(OC)[C@H]1S(N)(=O)=O)[C@@H]1CCSC1	0.0